**Conformers (computed, gas phase, atoms numbered as in the SMILES, hydrogens last, ±0.1 kcal/mol)**

O=C(Nc1ccccc1)N[C@@H]1CCC[C@@H]2C[C@H]2C1:

conformer: shape | energy above the lowest (kcal/mol)
1: O1-C2-N3-C4 -1°; C2-N3-C4-C5 10°; O1-C2-N10-C11 -10°; C2-N10-C11-C12 -72° | 0.00
2: O1-C2-N3-C4 -176°; C2-N3-C4-C5 133°; O1-C2-N10-C11 11°; C2-N10-C11-C12 -161° | 0.59
3: O1-C2-N3-C4 0°; C2-N3-C4-C5 -14°; O1-C2-N10-C11 12°; C2-N10-C11-C12 -161° | 0.80
4: O1-C2-N3-C4 0°; C2-N3-C4-C5 170°; O1-C2-N10-C11 9°; C2-N10-C11-C12 -157° | 1.60
5: O1-C2-N3-C4 0°; C2-N3-C4-C5 9°; O1-C2-N10-C11 -10°; C2-N10-C11-C12 66° | 1.79

O=C(Nc1ccccc1)N[C@@H]1CCC[C@H]2C[C@@H]2C1:

1: O1-C2-N3-C4 177°; C2-N3-C4-C5 52°; O1-C2-N10-C11 -7°; C2-N10-C11-C12 -75° | 0.00
2: O1-C2-N3-C4 -2°; C2-N3-C4-C5 -166°; O1-C2-N10-C11 -10°; C2-N10-C11-C12 -74° | 0.27
3: O1-C2-N3-C4 0°; C2-N3-C4-C5 -14°; O1-C2-N10-C11 11°; C2-N10-C11-C12 -156° | 0.81
4: O1-C2-N3-C4 174°; C2-N3-C4-C5 61°; O1-C2-N10-C11 10°; C2-N10-C11-C12 -149° | 0.97

O=C(Nc1ccccc1)N[C@@H]1CCCC[C@@H]1C(=O)O:

1: O1-C2-N3-C4 0°; C2-N3-C4-C5 169°; O1-C2-N10-C11 11°; C2-N10-C11-C12 -161°; C15-C16-C17-O18 -128°; N10 on C11 equatorial; C17 on C16 axial; hydrogen bond N10-H···O18 2.24 Å | 0.00
2: O1-C2-N3-C4 1°; C2-N3-C4-C5 11°; O1-C2-N10-C11 -13°; C2-N10-C11-C12 -79°; C15-C16-C17-O18 -133°; N10 on C11 equatorial; C17 on C16 axial; hydrogen bond N10-H···O18 2.14 Å | 0.26
3: O1-C2-N3-C4 1°; C2-N3-C4-C5 9°; O1-C2-N10-C11 -10°; C2-N10-C11-C12 -75°; C15-C16-C17-O18 15°; N10 on C11 equatorial; C17 on C16 axial | 2.51
4: O1-C2-N3-C4 -175°; C2-N3-C4-C5 -64°; O1-C2-N10-C11 -13°; C2-N10-C11-C12 -129°; C15-C16-C17-O18 40°; N10 on C11 axial; C17 on C16 equatorial; hydrogen bond O19-H···O1 1.75 Å | 2.63
5: O1-C2-N3-C4 -2°; C2-N3-C4-C5 -19°; O1-C2-N10-C11 10°; C2-N10-C11-C12 -150°; C15-C16-C17-O18 -32°; N10 on C11 axial; C17 on C16 equatorial | 2.77

O=C(Nc1ccccc1)N[C@@H]1CCNC1:

1: O1-C2-N3-C4 3°; C2-N3-C4-C5 -9°; O1-C2-N10-C11 -163°; C2-N10-C11-C12 52°; hydrogen bond N3-H···N14 1.94 Å | 0.00
2: O1-C2-N3-C4 -3°; C2-N3-C4-C5 19°; O1-C2-N10-C11 -12°; C2-N10-C11-C12 -74° | 0.93
3: O1-C2-N3-C4 1°; C2-N3-C4-C5 165°; O1-C2-N10-C11 12°; C2-N10-C11-C12 -167° | 1.32
4: O1-C2-N3-C4 -177°; C2-N3-C4-C5 -48°; O1-C2-N10-C11 12°; C2-N10-C11-C12 -167° | 1.60
5: O1-C2-N3-C4 -175°; C2-N3-C4-C5 127°; O1-C2-N10-C11 8°; C2-N10-C11-C12 61°; hydrogen bond N14-H···O1 2.27 Å | 1.84

O=C(Nc1ccccc1)N[C@@H]1CN[C@@H]2Cc3nccnc3C[C@H]2C1:

1: O1-C2-N3-C4 -171°; C2-N3-C4-C5 -57°; O1-C2-N10-C11 11°; C2-N10-C11-C12 -170°; N10 on C11 axial; C15 on C14 equatorial; C22 on C23 equatorial | 0.00
2: O1-C2-N3-C4 -1°; C2-N3-C4-C5 11°; O1-C2-N10-C11 -14°; C2-N10-C11-C12 -93°; N10 on C11 axial; C15 on C14 equatorial; C22 on C23 equatorial | 1.00
3: O1-C2-N3-C4 1°; C2-N3-C4-C5 3°; O1-C2-N10-C11 -8°; C2-N10-C11-C12 -73°; N10 on C11 axial; C15 on C14 equatorial; C22 on C23 equatorial | 3.73
4: O1-C2-N3-C4 1°; C2-N3-C4-C5 -172°; O1-C2-N10-C11 -9°; C2-N10-C11-C12 -163°; N10 on C11 axial; C15 on C14 equatorial; C22 on C23 equatorial | 4.16
5: O1-C2-N3-C4 10°; C2-N3-C4-C5 5°; O1-C2-N10-C11 -131°; C2-N10-C11-C12 -31°; N10 on C11 axial; C15 on C14 equatorial; C22 on C23 equatorial; hydrogen bond N3-H···N13 1.95 Å | 4.27

O=C(Nc1ccccc1)N[C@@H]1CN[C@H]2Cc3nccnc3C[C@@H]2C1:

1: O1-C2-N3-C4 1°; C2-N3-C4-C5 168°; O1-C2-N10-C11 11°; C2-N10-C11-C12 -162°; N10 on C11 equatorial; C15 on C14 equatorial; C22 on C23 equatorial | 0.00
2: O1-C2-N3-C4 3°; C2-N3-C4-C5 -9°; O1-C2-N10-C11 160°; C2-N10-C11-C12 -66°; N10 on C11 equatorial; C15 on C14 equatorial; C22 on C23 equatorial | 0.50
3: O1-C2-N3-C4 -1°; C2-N3-C4-C5 177°; O1-C2-N10-C11 11°; C2-N10-C11-C12 -162°; N10 on C11 equatorial; C15 on C14 equatorial; C22 on C23 equatorial | 0.50
4: O1-C2-N3-C4 1°; C2-N3-C4-C5 7°; O1-C2-N10-C11 -152°; C2-N10-C11-C12 -174°; N10 on C11 equatorial; C15 on C14 equatorial; C22 on C23 equatorial | 1.10
5: O1-C2-N3-C4 0°; C2-N3-C4-C5 168°; O1-C2-N10-C11 7°; C2-N10-C11-C12 60°; N10 on C11 equatorial; C15 on C14 equatorial; C22 on C23 equatorial | 2.30